Computed conformers (gas phase, atoms numbered as in the SMILES, hydrogens last, machine-learned potential, ±0.4 kJ/mol)

O=C(O)C[N@@]1C[C@@H]1c1ccc(F)cc1:

| conformer | shape | energy above the lowest (kJ/mol) |
| --- | --- | --- |
| 1 | O1-C2-O3-H15 -179°; O1-C2-C4-N5 166°; C2-C4-N5-C6 -166°; C6-C7-C8-C9 137°; hydrogen bond O3-H···N5 1.98 Å | 0.00 |
| 2 | O1-C2-O3-H15 179°; O1-C2-C4-N5 -164°; C2-C4-N5-C6 100°; C6-C7-C8-C9 131°; hydrogen bond O3-H···N5 1.97 Å | 1.21 |
| 3 | O1-C2-O3-H15 1°; O1-C2-C4-N5 17°; C2-C4-N5-C6 -149°; C6-C7-C8-C9 -56° | 3.38 |
| 4 | O1-C2-O3-H15 -179°; O1-C2-C4-N5 164°; C2-C4-N5-C6 -166°; C6-C7-C8-C9 41°; hydrogen bond O3-H···N5 1.96 Å | 4.44 |

O=C(O)C[N@@]1C[C@@H]1c1cccs1:

| conformer | shape | energy above the lowest (kJ/mol) |
| --- | --- | --- |
| 1 | O1-C2-O3-H13 -179°; O1-C2-C4-N5 166°; C2-C4-N5-C6 -166°; C6-C7-C8-C9 130°; hydrogen bond O3-H···N5 1.99 Å | 0.00 |
| 2 | O1-C2-O3-H13 179°; O1-C2-C4-N5 -164°; C2-C4-N5-C6 100°; C6-C7-C8-C9 -68°; hydrogen bond O3-H···N5 1.96 Å | 4.18 |
| 3 | O1-C2-O3-H13 -180°; O1-C2-C4-N5 166°; C2-C4-N5-C6 -166°; C6-C7-C8-C9 32°; hydrogen bond O3-H···N5 1.97 Å | 4.33 |
| 4 | O1-C2-O3-H13 -1°; O1-C2-C4-N5 -17°; C2-C4-N5-C6 83°; C6-C7-C8-C9 -63° | 6.61 |
| 5 | O1-C2-O3-H13 1°; O1-C2-C4-N5 11°; C2-C4-N5-C6 -153°; C6-C7-C8-C9 -89° | 7.07 |

O=C(O)C[N@@]1C[C@H]1c1cccs1:

| conformer | shape | energy above the lowest (kJ/mol) |
| --- | --- | --- |
| 1 | O1-C2-O3-H13 179°; O1-C2-C4-N5 165°; C2-C4-N5-C6 -163°; C6-C7-C8-C9 153°; hydrogen bond O3-H···N5 1.95 Å | 0.00 |
| 2 | O1-C2-O3-H13 180°; O1-C2-C4-N5 167°; C2-C4-N5-C6 -169°; C6-C7-C8-C9 -25°; hydrogen bond O3-H···N5 1.95 Å | 0.56 |
| 3 | O1-C2-O3-H13 179°; O1-C2-C4-N5 -165°; C2-C4-N5-C6 106°; C6-C7-C8-C9 -21°; hydrogen bond O3-H···N5 1.94 Å | 1.40 |
| 4 | O1-C2-O3-H13 1°; O1-C2-C4-N5 10°; C2-C4-N5-C6 -159°; C6-C7-C8-C9 -26° | 4.94 |
| 5 | O1-C2-O3-H13 -1°; O1-C2-C4-N5 -22°; C2-C4-N5-C6 81°; C6-C7-C8-C9 162° | 5.95 |

O=C(O)N1C[C@@H]1[C@@H]1CO1:

| conformer | shape | energy above the lowest (kJ/mol) |
| --- | --- | --- |
| 1 | O1-C2-O3-H10 1°; O1-C2-N4-C5 45°; C5-C6-C7-C8 174° | 0.00 |
| 2 | O1-C2-O3-H10 -1°; O1-C2-N4-C5 -119°; C5-C6-C7-C8 176° | 0.08 |
| 3 | O1-C2-O3-H10 178°; O1-C2-N4-C5 34°; C5-C6-C7-C8 -58° | 2.84 |
| 4 | O1-C2-O3-H10 179°; O1-C2-N4-C5 -31°; C5-C6-C7-C8 60° | 12.28 |
| 5 | O1-C2-O3-H10 180°; O1-C2-N4-C5 -33°; C5-C6-C7-C8 172° | 13.89 |

O=C(O)N1C[C@@H]1[C@H]1CO1:

| conformer | shape | energy above the lowest (kJ/mol) |
| --- | --- | --- |
| 1 | O1-C2-O3-H10 1°; O1-C2-N4-C5 44°; C5-C6-C7-C8 0° | 0.00 |
| 2 | O1-C2-O3-H10 177°; O1-C2-N4-C5 30°; C5-C6-C7-C8 136° | 2.03 |
| 3 | O1-C2-O3-H10 177°; O1-C2-N4-C5 -39°; C5-C6-C7-C8 135° | 4.88 |
| 4 | O1-C2-O3-H10 -179°; O1-C2-N4-C5 -36°; C5-C6-C7-C8 -19° | 13.62 |
| 5 | O1-C2-O3-H10 0°; O1-C2-N4-C5 -32°; C5-C6-C7-C8 -15° | 13.63 |

O=C[C@@H]1C[N@@]1C1CCC1:

| conformer | shape | energy above the lowest (kJ/mol) |
| --- | --- | --- |
| 1 | O1-C2-C3-C4 -141°; C4-N5-C6-C7 161° | 0.00 |
| 2 | O1-C2-C3-C4 -141°; C4-N5-C6-C7 -99° | 2.73 |
| 3 | O1-C2-C3-C4 -139°; C4-N5-C6-C7 35° | 4.20 |